Vibrations, computed (isolated molecules, harmonic):

CS(=O)(=O)c1nc(C(F)(F)F)c[nH]1, C5H5F3N2O2S

Harmonic vibrations (cm^-1): 28, 47, 89, 98, 157, 191, 213, 258, 298, 315, 386, 409, 424, 469, 510, 557, 569, 602, 641, 700, 736, 756, 789, 824, 967, 973, 983, 1006, 1112, 1147, 1181, 1200, 1208, 1250, 1355, 1367, 1383, 1389, 1455, 1461, 1472, 1521, 1612, 3062, 3170, 3182, 3294, 3638
Zero-point energy: 72.1 kcal/mol
Entropy at 298.15 K (vibrations below 60 cm^-1 counted as 60): 456.7 J/(mol K)
Rotational constants (GHz): 1.741, 0.362, 0.339

CC(=O)O[C@@H](O)COC(F)(F)F, C5H7F3O4

Harmonic vibrations (cm^-1): 16, 45, 60, 74, 114, 145, 155, 206, 229, 336, 397, 439, 452, 491, 525, 561, 620, 625, 646, 681, 708, 863, 901, 966, 1033, 1074, 1076, 1106, 1128, 1159, 1196, 1252, 1275, 1286, 1306, 1326, 1400, 1413, 1426, 1480, 1487, 1505, 1518, 1785, 3069, 3079, 3085, 3144, 3149, 3186, 3788
Zero-point energy: 84.3 kcal/mol
Entropy at 298.15 K (vibrations below 60 cm^-1 counted as 60): 466.3 J/(mol K)
Rotational constants (GHz): 1.838, 0.427, 0.382

C(=N/c1cnc2c(n1)CCC2)/[C@@H]1CCCc2cnncc21, C16H17N5

Harmonic vibrations (cm^-1): 36, 57, 74, 78, 94, 139, 153, 162, 176, 248, 264, 276, 317, 346, 354, 407, 430, 436, 448, 465, 481, 523, 562, 579, 600, 612, 648, 659, 716, 741, 759, 765, 790, 820, 831, 861, 871, 879, 895, 904, 915, 924, 936, 954, 961, 975, 998, 1010, 1025, 1029, 1055, 1084, 1102, 1132, 1161, 1175, 1178, 1186, 1216, 1217, 1228, 1240, 1260, 1261, 1274, 1277, 1289, 1319, 1320, 1323, 1341, 1355, 1365, 1379, 1392, 1400, 1409, 1438, 1473, 1475, 1481, 1485, 1486, 1496, 1506, 1511, 1590, 1609, 1617, 1622, 1726, 3027, 3029, 3035, 3037, 3040, 3052, 3070, 3073, 3081, 3087, 3101, 3103, 3113, 3128, 3163, 3172, 3181
Zero-point energy: 196.0 kcal/mol
Entropy at 298.15 K (vibrations below 60 cm^-1 counted as 60): 535.5 J/(mol K)
Rotational constants (GHz): 0.562, 0.318, 0.284